## Bond dissociation enthalpy by substituent (calculated, isolated molecules, 298.15 K, machine-learned potential, ±0.02 eV)

{"substituent": "hydroxy", "molecule": "O=S(=O)(CO)NCCO", "product": "O=[S](=O)CO + [NH]CCO", "bond_dissociation_enthalpy_ev": 3.215}
{"substituent": "vinyl", "molecule": "C=CCS(=O)(=O)NCCO", "product": "C=CC[S](=O)=O + [NH]CCO", "bond_dissociation_enthalpy_ev": 3.244}
{"substituent": "hydroxymethyl", "molecule": "O=S(=O)(CCO)NCCO", "product": "O=[S](=O)CCO + [NH]CCO", "bond_dissociation_enthalpy_ev": 3.249}
{"substituent": "benzyl", "molecule": "O=S(=O)(CCc1ccccc1)NCCO", "product": "O=[S](=O)CCc1ccccc1 + [NH]CCO", "bond_dissociation_enthalpy_ev": 3.266}
{"substituent": "fluoro", "molecule": "O=S(=O)(CF)NCCO", "product": "O=[S](=O)CF + [NH]CCO", "bond_dissociation_enthalpy_ev": 3.302}
{"substituent": "aminomethyl", "molecule": "NCCS(=O)(=O)NCCO", "product": "NCC[S](=O)=O + [NH]CCO", "bond_dissociation_enthalpy_ev": 3.309}
{"substituent": "methoxycarbonyl", "molecule": "COC(=O)CS(=O)(=O)NCCO", "product": "COC(=O)C[S](=O)=O + [NH]CCO", "bond_dissociation_enthalpy_ev": 3.349}
{"substituent": "carboxy", "molecule": "O=C(O)CS(=O)(=O)NCCO", "product": "O=C(O)C[S](=O)=O + [NH]CCO", "bond_dissociation_enthalpy_ev": 3.351}
{"substituent": "methylsulfonyl", "molecule": "CS(=O)(=O)CS(=O)(=O)NCCO", "product": "CS(=O)(=O)C[S](=O)=O + [NH]CCO", "bond_dissociation_enthalpy_ev": 3.421}
{"substituent": "acetyl", "molecule": "CC(=O)CS(=O)(=O)NCCO", "product": "CC(=O)C[S](=O)=O + [NH]CCO", "bond_dissociation_enthalpy_ev": 3.439}
{"substituent": "carbamoyl", "molecule": "NC(=O)CS(=O)(=O)NCCO", "product": "NC(=O)C[S](=O)=O + [NH]CCO", "bond_dissociation_enthalpy_ev": 3.450}
{"substituent": "nitro", "molecule": "O=[N+]([O-])CS(=O)(=O)NCCO", "product": "O=[N+]([O-])C[S](=O)=O + [NH]CCO", "bond_dissociation_enthalpy_ev": 3.451}